Isomers (computed, isolated molecules, 298.15 K)

C9H10O2S2 (±1 kJ/mol):

isomer,enthalpy above the lowest of these (kJ/mol)
C[S@@](=O)/C=C/C(=O)Cc1cccs1,0
C[S@@](=O)/C=C\C(=O)Cc1cccs1,9

C16H25N (±1.1 kJ/mol):

isomer,enthalpy above the lowest of these (kJ/mol)
C#C[C@@]12CCC[C@@]13CCCC[C@@H]3CCCCN2,0
C#C[C@@]12CCC[C@@]13CCCC[C@H]3CCCCN2,4
C#C[C@@]12CCC[C@]13CCCC[C@@H]3CCCCN2,20
C#C[C@@]12CCC[C@]13CCCC[C@H]3CCCCN2,25

C7H13F (±0.8 kJ/mol):

isomer,enthalpy above the lowest of these (kJ/mol)
CC(C)[C@@H]1[C@@H](C)[C@H]1F,0
CC(C)[C@@H]1[C@@H](C)[C@@H]1F,0
CC(C)[C@@H]1[C@H](C)[C@H]1F,2
CC(C)[C@@H]1[C@H](C)[C@@H]1F,6

C5H8BrFN3O2P (±1 kJ/mol):

isomer,enthalpy above the lowest of these (kJ/mol)
CP(C)[C@@H](Br)[C@H](F)Oc1nnon1,0
CP(C)[C@@H](Br)[C@@H](F)Oc1nnon1,3

C13H13FN4O2S (±4 kJ/mol):

isomer,enthalpy above the lowest of these (kJ/mol)
C[C@@H](c1cc(F)ccn1)S(=O)(=O)[C@H]1CCc2cnnnc21,0
Fc1nnsc1/N=C/N1COC[C@@H](Oc2ccccc2)C1,22

C10H10ClNO2 (±1 kJ/mol):

isomer,enthalpy above the lowest of these (kJ/mol)
O=[N+]([O-])c1ccc(/C=C/CCCl)cc1,0
O=[N+]([O-])c1ccc(/C=C\CCCl)cc1,8

C12H13N (±1 kJ/mol):

isomer,enthalpy above the lowest of these (kJ/mol)
C#C[C@@H]1CC[C@@H](C)c2ncccc21,0
C#C[C@@H]1CC[C@H](C)c2ncccc21,1

C5H8F2N2O3 (±2 kJ/mol):

isomer,enthalpy above the lowest of these (kJ/mol)
N[C@@H](C(=O)NCC(=O)O)C(F)F,0
CC(=O)NN[C@@H](C(=O)O)C(F)F,107